Computed geometry of CC(=O)CCc1cccc(OC(C)=O)c1, C12H14O3 (gas phase, Å, at the energy minimum)

29
CC(=O)CCc1cccc(OC(C)=O)c1 C12H14O3
C 0.801 2.653 0.584
C 1.457 2.435 -0.749
O 1.293 3.182 -1.689
C 2.326 1.197 -0.900
C 1.705 0.249 -1.935
C 0.312 -0.154 -1.527
C -0.807 0.393 -2.153
C -2.088 0.084 -1.710
C -2.271 -0.760 -0.621
C -1.153 -1.290 -0.000
O -1.352 -2.157 1.074
C -0.876 -1.753 2.285
C -1.183 -2.784 3.327
O -0.306 -0.714 2.465
C 0.128 -1.012 -0.445
H 0.161 3.529 0.552
H 1.568 2.777 1.350
H 0.227 1.765 0.858
H 3.312 1.517 -1.240
H 2.436 0.690 0.059
H 1.674 0.757 -2.897
H 2.339 -0.632 -2.040
H -0.669 1.075 -2.981
H -2.948 0.512 -2.206
H -3.256 -1.005 -0.251
H -2.262 -2.858 3.452
H -0.821 -3.757 3.005
H -0.721 -2.496 4.264
H 0.976 -1.445 0.068

Rotational constants (GHz): 0.983, 0.385, 0.331